# Computed enthalpies of homolysis of C=CC(C=O)CF (gas phase, 298.15 K, ±0.4 kcal/mol)

bond  radicals formed       enthalpy of homolysis (kcal/mol)
C-C   C=C[CH]CF + [CH]=O    67.5
C-C   C=C[CH]C=O + [CH2]F   70.2
C-H   C=C[C](C=O)CF + [H]   79.8
C-H   C=CC([C]=O)CF + [H]   90.4
C-C   [CH]=C + O=C[CH]CF    91.3
C-H   C=CC([CH]F)C=O + [H]  100.5
C-H   C=[C]C(C=O)CF + [H]   108.4
C-H   [CH]=CC(C=O)CF + [H]  112.0
C-F   [CH2]C(C=C)C=O + [F]  112.0